Calculated isomers (isolated molecules, 298.15 K):

C4H8O3S (±0.4 kcal/mol)

isomer	enthalpy above the lowest of these (kcal/mol)
COCC(=O)SCO	5.3
C=CCCS(=O)(=O)O	0.0

C11H20BrClN4O (±0.3 kcal/mol)

isomer	enthalpy above the lowest of these (kcal/mol)
CN(C)[C@H]1C[C@H](C(=O)NC2(Br)CNC2)NC[C@@H]1Cl	3.4
CN(C)[C@H]1C[C@@H](C(=O)NC2(Br)CNC2)NC[C@H]1Cl	2.9
CN(C)[C@H]1C[C@@H](C(=O)NC2(Br)CNC2)NC[C@@H]1Cl	2.7
CN(C)[C@H]1C[C@H](C(=O)NC2(Br)CNC2)NC[C@H]1Cl	0.0

C8H9NOS2 (±0.2 kcal/mol)

isomer	enthalpy above the lowest of these (kcal/mol)
CS[C@H]1C(=O)N[C@H]1c1cccs1	0.8
CS[C@H]1C(=O)N[C@@H]1c1cccs1	0.0

C7H11NO4 (±0.2 kcal/mol)

isomer	enthalpy above the lowest of these (kcal/mol)
COC(=O)[C@H]1COC(=O)[C@H]1CN	2.0
COC(=O)[C@H]1COC(=O)[C@@H]1CN	0.0

C7H9NO2 (±0.2 kcal/mol)

isomer	enthalpy above the lowest of these (kcal/mol)
CC(=O)O/C=C/CCC#N	0.9
CC(=O)O/C=C\CCC#N	0.0

C4H3ClF3N (±0.4 kcal/mol)

isomer	enthalpy above the lowest of these (kcal/mol)
FC(F)(F)/C=C/C=N/Cl	32.0
FC(F)(F)/N=C/C=C/Cl	12.9
N#C[C@H](Cl)CC(F)(F)F	0.0

C6H8ClNO3S (±0.5 kcal/mol)

isomer	enthalpy above the lowest of these (kcal/mol)
C[S@](=O)[C@@H]1C(=O)NC(=O)[C@H]1CCl	7.9
CC(=O)N1CSC[C@]1(Cl)C(=O)O	0.0

C7H13NO3 (±0.2 kcal/mol)

isomer	enthalpy above the lowest of these (kcal/mol)
COCN(C)/C=C\CC(=O)O	4.4
COCN(C)/C=C/CC(=O)O	0.0